Isomers (calculated, isolated molecules, 298.15 K)

C5H4F6O3 (±0.6 kcal/mol):

isomer	ΔH relative to the lowest isomer listed (kcal/mol)
O/C(=C\OC(F)(F)F)COC(F)(F)F	21.2
O=C[C@H](COC(F)(F)F)OC(F)(F)F	16.7
O=C(COC(F)(F)F)COC(F)(F)F	15.2
O=C(CC(F)(F)F)[C@H](O)OC(F)(F)F	5.7
O=C(COC(F)(F)F)OCC(F)(F)F	4.6
O=C(OCC(F)(F)F)[C@H](O)C(F)(F)F	3.8
O=C(OCC(F)(F)F)OCC(F)(F)F	0.0

C10H17OP (±0.2 kcal/mol):

isomer	ΔH relative to the lowest isomer listed (kcal/mol)
CP(C)/C=C\[C@H](C=O)C1CCC1	0.2
CP(C)/C=C/[C@H](C=O)C1CCC1	0.0

C15H10N2O3 (±0.3 kcal/mol):

isomer	ΔH relative to the lowest isomer listed (kcal/mol)
O=C(O)c1cc(/C=N\c2cccc3ccccc23)no1	3.3
O=C(O)c1cc(/C=N/c2cccc3ccccc23)no1	0.0

C9H14O (±0.2 kcal/mol):

isomer	ΔH relative to the lowest isomer listed (kcal/mol)
C=CC/C=C/[C@H]1C[C@@H]1CO	1.7
C=CC/C=C\[C@H]1C[C@H]1CO	1.2
C=CC/C=C/[C@H]1C[C@H]1CO	0.9
C=CC/C=C\[C@H]1C[C@@H]1CO	0.0

C8H15BO2S (±0.5 kcal/mol):

isomer	ΔH relative to the lowest isomer listed (kcal/mol)
OB(O)[C@H]1C[C@@H]2CCC[C@H]2CS1	2.9
OB(O)[C@H]1CCC[C@@H]2CCS[C@H]21	0.0

C4H3BN2O3 (±0.5 kcal/mol):

isomer	ΔH relative to the lowest isomer listed (kcal/mol)
N#COB(O)c1ccon1	19.1
N#Cc1cc(B(O)O)no1	0.3
N#Cc1cc(B(O)O)on1	0.0

C6H7NO4 (±0.5 kcal/mol):

isomer	ΔH relative to the lowest isomer listed (kcal/mol)
O=C(CC(=O)[N+](=O)[O-])C1CC1	113.3
C=CCC(=O)CC(=O)[N+](=O)[O-]	110.6
C=C[C@H]1C[C@H]([N+](=O)[O-])C(=O)O1	98.8
C=C[C@H]1C[C@H]([N+](=O)[O-])OC1=O	95.1
COC(=O)[C@H]1NC(=O)[C@@H]1C=O	39.3
NC(=O)C(=O)CCC(=O)C=O	28.4
CC(=O)NC(=O)CC(=O)C=O	21.8
CC(=O)C(=O)CC(=O)C(N)=O	21.1
NC(=O)[C@H]1C[C@@H](C=O)OC1=O	13.6
NC(=O)[C@H]1C[C@H](C=O)C(=O)O1	13.4
O=C[C@H]1CC(=O)N(C(=O)O)C1	3.9
O=CN1C[C@H](C(=O)O)CC1=O	0.0

C16H18O (±0.7 kcal/mol):

isomer	ΔH relative to the lowest isomer listed (kcal/mol)
C#C[C@H]1C[C@@H]2C[C@]2(C#CC2(C=O)CCCC2)C1	108.6
C[C@H]1[C@H]2[C@@H]1[C@H](CO)C[C@H]2C#Cc1ccccc1	64.0
O=C(C#Cc1ccccc1)C1CCCCCC1	48.8
CC(C)(C)c1ccc(/C=C/c2ccccc2)o1	21.7
CC(C)(C)c1ccccc1Oc1ccccc1	13.6
CC(C)(C)CC(=O)c1cccc2ccccc12	0.0